**Computed conformers (isolated molecules, atoms numbered as in the SMILES, hydrogens last, from a machine-learned potential, ±0.4 kJ/mol)**

COCC[C@@H](Cl)Oc1ccccc1:

| conformer | shape | energy above the lowest (kJ/mol) |
| --- | --- | --- |
| 1 | C1-O2-C3-C4 179°; O2-C3-C4-C5 -59°; C3-C4-C5-Cl6 176°; C4-C5-O7-C8 161°; C5-O7-C8-C9 -171° | 0.0 |
| 2 | C1-O2-C3-C4 176°; O2-C3-C4-C5 -60°; C3-C4-C5-Cl6 177°; C4-C5-O7-C8 160°; C5-O7-C8-C9 11° | 0.1 |
| 3 | C1-O2-C3-C4 -177°; O2-C3-C4-C5 56°; C3-C4-C5-Cl6 61°; C4-C5-O7-C8 164°; C5-O7-C8-C9 -177° | 0.6 |
| 4 | C1-O2-C3-C4 -179°; O2-C3-C4-C5 -176°; C3-C4-C5-Cl6 -63°; C4-C5-O7-C8 161°; C5-O7-C8-C9 -170° | 7.4 |
| 5 | C1-O2-C3-C4 -74°; O2-C3-C4-C5 -54°; C3-C4-C5-Cl6 176°; C4-C5-O7-C8 156°; C5-O7-C8-C9 116° | 8.3 |

COCC[C@@H](Cl)S(C)(=O)=O:

| conformer | shape | energy above the lowest (kJ/mol) |
| --- | --- | --- |
| 1 | C1-O2-C3-C4 179°; O2-C3-C4-C5 56°; C3-C4-C5-Cl6 64°; C4-C5-S7-C8 -179° | 0.0 |
| 2 | C1-O2-C3-C4 171°; O2-C3-C4-C5 -55°; C3-C4-C5-Cl6 170°; C4-C5-S7-C8 -170° | 3.7 |
| 3 | C1-O2-C3-C4 -179°; O2-C3-C4-C5 56°; C3-C4-C5-Cl6 65°; C4-C5-S7-C8 -67° | 4.6 |
| 4 | C1-O2-C3-C4 71°; O2-C3-C4-C5 54°; C3-C4-C5-Cl6 73°; C4-C5-S7-C8 -64° | 8.5 |
| 5 | C1-O2-C3-C4 178°; O2-C3-C4-C5 169°; C3-C4-C5-Cl6 -62°; C4-C5-S7-C8 173° | 10.7 |

COCC[C@@H](Cl)c1ccc(C(F)(F)F)cc1:

| conformer | shape | energy above the lowest (kJ/mol) |
| --- | --- | --- |
| 1 | C1-O2-C3-C4 178°; O2-C3-C4-C5 -56°; C3-C4-C5-Cl6 180°; C4-C5-C7-C8 107°; C9-C10-C11-F12 96° | 0.0 |
| 2 | C1-O2-C3-C4 -176°; O2-C3-C4-C5 59°; C3-C4-C5-Cl6 63°; C4-C5-C7-C8 110°; C9-C10-C11-F12 -21° | 1.5 |
| 3 | C1-O2-C3-C4 -175°; O2-C3-C4-C5 60°; C3-C4-C5-Cl6 63°; C4-C5-C7-C8 108°; C9-C10-C11-F12 180° | 1.8 |
| 4 | C1-O2-C3-C4 -72°; O2-C3-C4-C5 -53°; C3-C4-C5-Cl6 175°; C4-C5-C7-C8 103°; C9-C10-C11-F12 97° | 6.2 |
| 5 | C1-O2-C3-C4 178°; O2-C3-C4-C5 175°; C3-C4-C5-Cl6 63°; C4-C5-C7-C8 111°; C9-C10-C11-F12 98° | 8.5 |

COCC[C@@H](Cl)c1ccc(F)cc1:

| conformer | shape | energy above the lowest (kJ/mol) |
| --- | --- | --- |
| 1 | C1-O2-C3-C4 177°; O2-C3-C4-C5 -57°; C3-C4-C5-Cl6 180°; C4-C5-C7-C8 108° | 0.0 |
| 2 | C1-O2-C3-C4 -176°; O2-C3-C4-C5 59°; C3-C4-C5-Cl6 63°; C4-C5-C7-C8 115° | 1.4 |
| 3 | C1-O2-C3-C4 178°; O2-C3-C4-C5 177°; C3-C4-C5-Cl6 63°; C4-C5-C7-C8 120° | 8.1 |
| 4 | C1-O2-C3-C4 -178°; O2-C3-C4-C5 -177°; C3-C4-C5-Cl6 177°; C4-C5-C7-C8 120° | 8.4 |
| 5 | C1-O2-C3-C4 81°; O2-C3-C4-C5 60°; C3-C4-C5-Cl6 68°; C4-C5-C7-C8 121° | 8.8 |

COCCC[C@@H](Cl)CC#N:

| conformer | shape | energy above the lowest (kJ/mol) |
| --- | --- | --- |
| 1 | C1-O2-C3-C4 180°; O2-C3-C4-C5 -61°; C3-C4-C5-C6 180°; C4-C5-C6-Cl7 64°; C5-C6-C8-C9 65° | 0.0 |
| 2 | C1-O2-C3-C4 179°; O2-C3-C4-C5 51°; C3-C4-C5-C6 52°; C4-C5-C6-Cl7 59°; C5-C6-C8-C9 174° | 0.7 |
| 3 | C1-O2-C3-C4 179°; O2-C3-C4-C5 -62°; C3-C4-C5-C6 177°; C4-C5-C6-Cl7 -67°; C5-C6-C8-C9 56° | 2.1 |
| 4 | C1-O2-C3-C4 -170°; O2-C3-C4-C5 65°; C3-C4-C5-C6 -110°; C4-C5-C6-Cl7 -60°; C5-C6-C8-C9 65° | 2.2 |
| 5 | C1-O2-C3-C4 -179°; O2-C3-C4-C5 -60°; C3-C4-C5-C6 176°; C4-C5-C6-Cl7 63°; C5-C6-C8-C9 174° | 2.4 |

COCCCC(Cl)Cl:

| conformer | shape | energy above the lowest (kJ/mol) |
| --- | --- | --- |
| 1 | C1-O2-C3-C4 179°; O2-C3-C4-C5 51°; C3-C4-C5-C6 51°; C4-C5-C6-Cl7 59° | 0.0 |
| 2 | C1-O2-C3-C4 179°; O2-C3-C4-C5 -63°; C3-C4-C5-C6 175°; C4-C5-C6-Cl7 63° | 0.7 |
| 3 | C1-O2-C3-C4 -80°; O2-C3-C4-C5 -67°; C3-C4-C5-C6 66°; C4-C5-C6-Cl7 61° | 3.1 |
| 4 | C1-O2-C3-C4 -68°; O2-C3-C4-C5 -56°; C3-C4-C5-C6 176°; C4-C5-C6-Cl7 -63° | 5.2 |
| 5 | C1-O2-C3-C4 -68°; O2-C3-C4-C5 -55°; C3-C4-C5-C6 180°; C4-C5-C6-Cl7 174° | 6.1 |